## Proton affinities (calculated, isolated molecules, 298.15 K, ±0.02 eV)

### CS(=O)(=O)C1COOC1

| ion formed | atom | proton affinity (eV) |
| --- | --- | --- |
| CS(=O)(=[OH+])C1COOC1 | O | 8.292 |

### C#Cc1cc(Br)ccn1

| ion formed | atom | proton affinity (eV) |
| --- | --- | --- |
| C#Cc1cc(Br)cc[nH+]1 | N | 9.539 |

### CC(=O)OCBCl

| ion formed | atom | proton affinity (eV) |
| --- | --- | --- |
| CC(=[OH+])OCBCl | O | 8.528 |
| CC(=O)[OH+]CBCl | O | 7.875 |

### COC(=O)c1cccc(NC(C)=O)n1

| ion formed | atom | proton affinity (eV) |
| --- | --- | --- |
| COC(=O)c1cccc(NC(C)=[OH+])n1 | O | 9.701 |
| COC(=[OH+])c1cccc(NC(C)=O)n1 | O | 9.190 |